Electron affinities of radicals (computed, gas phase, 298.15 K, ±2 kJ/mol):

radical,anion,electron affinity (kJ/mol)
Fc1cccc2c1[N]C(C1CC1)=C2,Fc1cccc2cc(C3CC3)[n-]c12,252
Fc1cccc2c1[N]C(Cc1ccccc1)=C2,Fc1cccc2cc(Cc3ccccc3)[n-]c12,263
Fc1cccc2c1[N]C(Cl)=C2,Fc1cccc2cc(Cl)[n-]c12,287
Fc1cccc2c1[N]C=C2,Fc1cccc2cc[n-]c12,255
N#CC1=Cc2cccc(-c3ccccc3)c2[N]1,N#Cc1cc2cccc(-c3ccccc3)c2[n-]1,319
N#CC1=Cc2cccc(C#N)c2[N]1,N#Cc1cc2cccc(C#N)c2[n-]1,365
N#CC1=Cc2cccc(C(F)(F)F)c2[N]1,N#Cc1cc2cccc(C(F)(F)F)c2[n-]1,348
N#Cc1cc2cccc(C([NH])=O)c2[nH]1,N#Cc1cc2cccc(C([NH-])=O)c2[nH]1,360
N#CC1=Cc2cccc(C(N)=O)c2[N]1,N#Cc1cc2cccc(C(N)=O)c2[n-]1,354